Geometry (computed, isolated molecules, Å, at the energy minimum)

C#CC[C@@H]1C(=O)NC(=O)[C@@H]1[C@@H]1CO1, C9H9NO3

Rotational constants (GHz): 1.043, 0.763, 0.542

22
C#CC[C@@H]1C(=O)NC(=O)[C@@H]1[C@@H]1CO1
H 3.584 2.314 1.544
C 0.359 0.386 -1.292
C -1.194 -1.227 1.243
H -1.103 0.217 -2.933
C 2.174 0.546 1.386
H -3.032 -1.546 0.265
C 2.916 1.492 1.465
H 1.363 0.757 -1.121
C -0.056 0.168 -2.674
C -1.988 0.120 -0.474
H -0.665 1.737 -0.013
C 1.233 -0.567 1.279
H 1.495 -1.197 0.428
H 0.655 0.380 -3.462
C -0.206 -0.075 1.145
O -2.761 0.534 -1.301
O -1.138 -2.178 1.979
H -0.427 0.571 1.998
H 1.294 -1.193 2.170
C -0.598 0.659 -0.155
N -2.217 -0.961 0.352
O 0.311 -0.938 -1.830

C#CC[C@@H]1C(=O)NC(=O)[C@@H]1[C@H]1CO1, C9H9NO3

Rotational constants (GHz): 1.110, 0.710, 0.611

22
C#CC[C@@H]1C(=O)NC(=O)[C@@H]1[C@H]1CO1
H 2.366 -1.576 2.468
N 0.172 0.337 -2.239
O 1.794 -1.176 -1.623
C -0.453 1.207 -0.153
H 0.257 -1.379 1.141
O -1.545 1.867 -2.239
C 0.940 -0.539 1.153
C -0.709 1.229 -1.654
H 0.125 0.089 -3.214
C -2.259 -1.818 -0.398
O 1.060 0.103 2.427
H -2.487 -2.779 -0.789
C 1.032 -0.285 -1.351
C 0.855 0.408 -0.007
H 1.687 1.112 0.077
H -1.480 0.558 1.626
C -1.677 0.603 0.555
H -2.523 1.272 0.398
C -2.018 -0.727 0.053
C 2.168 -0.660 1.930
H 3.032 -0.075 1.642
H -0.338 2.230 0.197

C#CC[C@@H]1C(=O)NC(=O)[C@H]1[C@@H]1CO1, C9H9NO3

Rotational constants (GHz): 0.959, 0.763, 0.542

22
C#CC[C@@H]1C(=O)NC(=O)[C@H]1[C@@H]1CO1
H -0.082 -0.835 -1.320
H -2.213 -2.069 1.693
C -0.342 -1.686 0.604
C 1.825 -1.149 -0.438
H -0.205 -2.730 0.345
C -1.721 1.453 -0.953
O 2.247 -2.232 -0.750
C -0.291 1.719 -0.828
O -0.213 -1.409 1.998
H 0.172 1.660 -1.816
C 1.877 1.082 0.213
C -2.896 1.204 -1.048
N 2.599 -0.053 -0.107
C 0.363 -0.730 -0.327
H -0.008 0.839 1.125
C -1.509 -1.305 1.390
H -0.127 2.731 -0.459
O 2.352 2.153 0.491
C 0.400 0.734 0.120
H -3.935 1.001 -1.138
H 3.606 -0.078 -0.103
H -1.900 -0.300 1.308

O=C(N[C@@H]1CSCC[C@@H]2NCCC[C@@H]21)[C@H]1CCCCO1, C15H26N2O2S

Rotational constants (GHz): 0.417, 0.246, 0.207

46
O=C(N[C@@H]1CSCC[C@@H]2NCCC[C@@H]21)[C@H]1CCCCO1
H -2.211 -0.363 3.722
H -3.320 -0.973 -0.339
C -2.464 -0.641 0.254
C -1.443 -1.997 -1.658
H -3.362 1.263 0.243
H 2.475 -0.185 -1.904
C -1.872 -0.215 2.696
H -3.375 0.076 -2.385
O 1.191 -2.780 -0.338
C 3.150 -0.668 -1.192
N -0.002 -0.884 0.028
H 0.024 0.077 0.351
H 4.961 2.067 -0.114
C -1.796 1.269 2.386
H 3.916 0.701 1.652
H -2.885 -1.962 1.911
C 3.284 1.236 0.931
C -2.348 0.878 0.038
C -1.938 1.363 -1.355
H -0.875 -0.652 2.610
H -0.686 -2.756 -1.852
C 4.062 1.493 -0.346
H -3.837 -0.488 1.897
H -1.309 -2.438 0.382
O 2.112 0.475 0.685
H -2.777 1.728 2.584
H -1.061 1.762 3.021
H 2.948 2.163 1.392
N -1.391 1.442 0.994
H 4.901 0.331 -1.973
H -2.425 -2.462 -1.760
H 3.446 2.095 -1.018
C 1.138 -1.587 -0.063
H -0.850 1.444 -1.389
C -2.833 -0.889 1.724
H 3.372 -1.667 -1.566
H 3.037 -1.362 0.846
H 5.119 -0.379 -0.381
S -1.205 -0.793 -2.972
C -1.284 -1.515 -0.209
C -2.383 0.506 -2.535
C 2.417 -0.798 0.138
H -2.437 1.119 -3.434
H -2.336 2.375 -1.477
C 4.411 0.167 -1.013
H -1.257 2.424 0.789

O=C(N[C@@H]1CSCC[C@H]2NCCC[C@@H]21)[C@@H]1CCCCO1, C15H26N2O2S

Rotational constants (GHz): 0.511, 0.172, 0.145

46
O=C(N[C@@H]1CSCC[C@H]2NCCC[C@@H]21)[C@@H]1CCCCO1
H -0.714 -0.088 1.640
C 1.610 -0.586 2.426
C -1.154 2.994 -2.414
N -0.851 0.972 -3.769
O 2.072 1.011 0.718
H -0.197 -2.424 4.422
H 2.085 -2.153 1.057
H -2.109 -0.665 -3.821
H 0.121 1.201 -3.947
S -2.470 3.483 0.056
H -1.736 -0.919 -1.195
C -0.621 1.383 0.064
C -0.676 -0.730 -1.403
C 2.937 -2.620 2.986
H -0.102 -1.259 -0.642
H -0.031 2.297 0.121
H -0.580 -2.325 -2.866
H -0.236 3.351 -1.942
H -2.392 4.694 -1.913
H 3.522 -2.105 3.753
H -3.281 3.202 -2.189
H 1.235 -1.470 4.846
H 3.562 -3.420 2.590
H 1.901 -3.815 4.474
C -2.076 1.749 0.377
C 0.757 -2.055 4.051
H -2.248 1.658 1.450
C 2.575 -1.631 1.884
H 0.759 -1.186 -2.931
H -1.144 3.331 -3.452
N -0.106 0.518 1.114
H 1.137 -3.802 2.886
H -0.703 -0.788 -4.866
C -0.401 0.772 -1.334
C 1.215 0.395 1.335
H 3.452 -1.123 1.486
H 2.110 -0.002 3.211
H 0.660 0.926 -1.563
H -2.265 1.172 -2.311
C -0.322 -1.267 -2.786
C -2.374 3.617 -1.746
O 0.445 -1.191 2.965
H -2.788 1.091 -0.124
C 1.668 -3.186 3.614
C -1.215 1.464 -2.438
C -1.033 -0.473 -3.876

O=C(N[C@@H]1CSCC[C@H]2NCCC[C@@H]21)[C@H]1CCCCO1, C15H26N2O2S

Rotational constants (GHz): 0.459, 0.200, 0.173

46
O=C(N[C@@H]1CSCC[C@H]2NCCC[C@@H]21)[C@H]1CCCCO1
H -1.824 -2.160 -1.478
O 1.939 1.007 1.436
H -2.072 0.044 -4.811
C 1.855 2.909 3.588
H -2.104 -0.964 0.879
C 0.970 -1.586 -1.902
C -1.835 0.114 -3.749
C -0.315 -0.760 -2.059
H 1.848 3.873 3.070
C -0.843 -2.665 0.800
C 3.096 1.770 1.752
C -2.666 -0.204 -1.419
H 3.200 1.239 3.818
H 3.109 2.674 1.129
H -1.507 1.140 -3.560
H 0.569 1.182 3.748
C -1.191 -1.248 0.351
H 1.646 -1.095 -1.202
H -0.928 -1.705 -3.758
C -1.498 -1.161 -1.161
H -0.068 0.280 -1.822
H 4.014 2.751 3.420
H 1.682 -3.613 -1.773
N -0.172 -0.322 0.797
H -1.607 -3.351 0.434
C 0.811 -3.039 -1.459
H -3.842 0.541 -3.075
S 0.790 -3.276 0.336
C -3.054 -0.192 -2.890
H 1.824 3.119 4.657
H -3.452 -1.173 -3.172
H 1.461 -1.564 -2.877
H 3.946 1.150 1.478
C -0.454 0.913 1.250
H -2.380 0.799 -1.092
C 3.126 2.150 3.221
H -0.841 -2.715 1.889
C 0.747 1.731 1.694
H 0.794 -0.615 0.804
H -0.294 2.659 3.314
H -3.517 -0.497 -0.801
O -1.579 1.387 1.323
C 0.631 2.105 3.165
H -0.062 -3.522 -1.902
N -0.696 -0.757 -3.477
H 0.741 2.646 1.086